Reaction enthalpies from bond strengths (computed, gas phase, 298.15 K, bond dissociation enthalpies in kJ/mol, ±2 kJ/mol)

C=CCC(N)(C#N)C(=C)C + ammonia, N -> N#CN + C=CCC(N)C(=C)C
Broken: C-C in C=CCC(N)(C#N)C(=C)C 413.8, N-H in ammonia, N 448.6
Formed: C-N in N#CN 489.3, C-H in C=CCC(N)C(=C)C 331.0
ΔH = 862.4 - 820.3 = 42.1 kJ/mol